Reaction energies (computed, isolated molecules, 298.15 K, ±0.5 to 1 kcal/mol):

reaction: type, ΔH (kcal/mol)
- C=CCC(=O)Cc1cccs1 + water (O) ⇌ CC(O)CC(=O)Cc1cccs1: addition of water to the C=C bond, -15.2
- CN(C)C=COCc1ccc(C(F)(F)F)cc1 + nitric acid (O[N+](=O)[O-]) ⇌ CN(C)C=COCc1ccc(C(F)(F)F)cc1[N+](=O)[O-] + water (O): nitration of the aromatic ring with nitric acid, -26.9
- CC(=O)CNc1cccc(S)c1 + nitric acid (O[N+](=O)[O-]) ⇌ CC(=O)CNc1ccc([N+](=O)[O-])c(S)c1 + water (O): nitration of the aromatic ring with nitric acid, -29.9
- CC(CCl)OC(=O)COC(F)(F)F + chlorine (ClCl) ⇌ CC(Cl)(CCl)OC(=O)COC(F)(F)F + hydrogen chloride (Cl): chlorination of a saturated carbon, -27.9
- CC(=O)c1nccc(N(C)C)n1 + methane (C) ⇌ ethane (CC) + CN(C)c1ccnc(C=O)n1: exchange of groups with methane, 9.4
- OCCSCBr + methane (C) ⇌ CCSCBr + methanol (CO): exchange of groups with methane, 6.1
- CC(=O)ON=Cc1ccco1 + chlorine (ClCl) ⇌ O=C(CCl)ON=Cc1ccco1 + hydrogen chloride (Cl): chlorination of a saturated carbon, -21.4
- Sc1ncc(Br)s1 + chlorine (ClCl) ⇌ Sc1nc(Cl)c(Br)s1 + hydrogen chloride (Cl): chlorination of the aromatic ring, -27.0